A relaxed molecule, calculated positions (Å). Atoms in the order of the SMILES, hydrogens last

24
C7H15OP
C -2.764 -2.216 1.048
O -1.638 -1.434 0.729
C -1.995 -0.316 -0.041
C -0.803 0.517 -0.412
C -1.157 1.731 -1.219
C 0.436 0.168 -0.042
P 1.945 1.091 -0.439
C 2.678 1.160 1.247
C 2.948 -0.299 -1.106
H -3.497 -1.641 1.623
H -3.250 -2.596 0.145
H -2.418 -3.053 1.648
H -2.505 -0.638 -0.962
H -2.712 0.310 0.510
H -1.841 2.374 -0.662
H -0.273 2.306 -1.480
H -1.668 1.441 -2.140
H 0.544 -0.742 0.541
H 2.683 0.180 1.726
H 2.111 1.855 1.865
H 3.703 1.525 1.176
H 3.984 0.025 -1.212
H 2.914 -1.172 -0.452
H 2.576 -0.578 -2.090

Bonds of each atom but hydrogen, with their lengths:
C1: O2 1.408, H10 1.095, H11 1.094, H12 1.086
O2: C1 1.408, C3 1.404
C3: O2 1.404, C4 1.501, H13 1.101, H14 1.100
C4: C3 1.501, C5 1.500, C6 1.339
C5: C4 1.500, H15 1.092, H16 1.086, H17 1.092
C6: C4 1.339, P7 1.813, H18 1.086
P7: C6 1.813, C8 1.840, C9 1.839
C8: P7 1.840, H19 1.091, H20 1.089, H21 1.090
C9: P7 1.839, H22 1.091, H23 1.091, H24 1.088

Double bond: C4=C6

SMILES: COC/C(C)=C/P(C)C